Calculated positions (Å) and forces (kcal/mol/Å, ±0.2), distorted molecules. Atoms in the order of the SMILES, hydrogens last

C[S@](=O)[C@@H]1O[C@@H]1CC#N:

Energy above the relaxed shape: 20.6 kcal/mol

atom x y z Fx Fy Fz
C1 1.634 -0.174 -1.171 109.5 104.8 -49.6
S2 0.353 0.952 -1.564 -21.4 -7.1 6.3
O3 0.335 2.049 -0.573 3.9 -4.1 -3.6
C4 -0.812 -0.335 -1.051 -15.2 8.6 -3.1
O5 -2.115 0.110 -0.728 -3.8 -3.3 1.9
C6 -1.342 -0.513 0.302 0.0 1.7 -1.3
C7 -0.960 0.350 1.482 0.2 -0.1 0.3
C8 0.235 -0.201 2.119 -1.1 0.6 -0.2
N9 1.190 -0.671 2.570 1.0 -0.3 0.4
H10 2.666 0.543 -1.515 -61.4 -42.9 21.2
H11 1.845 -0.291 -0.167 -5.0 -17.0 48.8
H12 1.767 -0.960 -1.834 -7.6 -41.0 -21.3
H13 -0.761 -1.190 -1.722 0.6 0.4 0.0
H14 -1.685 -1.510 0.557 0.3 -0.2 0.1
H15 -1.776 0.361 2.203 0.1 0.1 -0.1
H16 -0.748 1.363 1.148 -0.2 -0.2 0.2

COc1ccc(C(=O)/C=C\[C@H](O)S(C)(=O)=O)cc1:

Energy above the relaxed shape: 6.4 kcal/mol

atom x y z Fx Fy Fz
C1 -0.971 -4.818 2.693 -0.2 -0.1 0.4
O2 -0.325 -3.677 3.230 -0.1 -0.2 0.2
C3 0.031 -2.702 2.364 -0.1 -0.1 -0.8
C4 -0.191 -2.753 0.990 -0.5 -0.8 0.5
C5 0.230 -1.694 0.193 0.3 0.4 -0.2
C6 0.860 -0.585 0.748 0.2 0.5 0.5
C7 1.278 0.569 -0.069 -0.1 0.1 0.7
O8 1.590 1.630 0.461 0.0 -0.5 -0.3
C9 1.365 0.374 -1.544 0.2 -0.3 -0.1
C10 1.097 1.271 -2.501 -0.5 -0.5 -0.6
C11 0.567 2.668 -2.330 -0.7 2.7 1.2
O12 1.189 3.479 -1.395 1.3 0.2 0.6
S13 -1.213 2.491 -1.955 -7.5 -12.1 -10.6
C14 -1.783 4.122 -1.807 67.0 31.0 80.8
O15 -1.849 1.959 -3.128 2.4 -8.7 -3.3
O16 -1.347 1.809 -0.698 0.5 3.5 -0.1
C17 1.059 -0.540 2.136 -0.2 -0.3 -0.6
C18 0.658 -1.588 2.934 0.4 0.5 0.5
H19 -1.161 -5.475 3.535 0.0 0.2 -0.1
H20 -0.332 -5.328 1.971 0.2 -0.1 -0.2
H21 -1.915 -4.548 2.220 -0.1 0.1 -0.1
H22 -0.690 -3.594 0.535 0.1 0.2 0.1
H23 0.032 -1.733 -0.869 0.0 0.0 -0.2
H24 1.688 -0.610 -1.862 0.0 0.5 0.1
H25 1.203 0.947 -3.528 -0.1 0.2 0.1
H26 0.583 3.181 -3.292 -0.1 -0.1 0.2
H27 1.440 2.922 -0.630 -0.2 0.2 -0.4
H28 -2.775 4.117 -1.458 -30.1 -3.5 1.4
H29 -1.591 4.703 -2.662 -1.5 9.7 -28.1
H30 -1.132 4.602 -0.929 -30.7 -22.8 -41.6
H31 1.532 0.332 2.564 -0.1 -0.1 -0.1
H32 0.812 -1.574 4.003 0.0 0.0 -0.2

O=C1OC[C@H]([C@H]2CO2)[C@H]1Br:

Energy above the relaxed shape: 245.7 kcal/mol

atom x y z Fx Fy Fz
O1 2.170 1.626 -0.554 696.5 478.6 179.2
C2 1.404 1.071 -0.786 -772.9 -456.2 -149.4
O3 -0.061 1.657 -0.472 42.3 13.7 -41.9
C4 -1.216 0.764 -0.777 179.6 -69.0 -155.6
C5 -0.489 -0.652 -0.592 27.1 119.2 -17.1
C6 -0.395 -0.807 0.804 111.6 -264.6 -32.6
C7 -0.319 -0.137 1.952 196.7 292.5 212.1
O8 -1.336 -0.740 1.726 -297.9 -109.6 -1.2
C9 0.971 -0.362 -0.956 96.4 -21.0 -50.5
Br10 1.297 -0.527 -3.088 -8.6 -2.3 40.4
H11 -1.546 1.198 -0.019 -139.8 49.7 140.3
H12 -1.456 0.851 -1.846 -21.0 10.9 17.1
H13 -0.882 -1.359 -1.219 -24.2 -51.3 -17.5
H14 0.118 -1.906 1.088 -14.2 51.3 -34.9
H15 -0.448 1.034 1.723 18.8 -44.1 31.5
H16 0.188 -0.316 3.246 -14.1 4.9 -96.8
H17 2.010 -0.841 -0.500 -76.2 -2.7 -23.2

OCCC#Cc1ccco1:

Energy above the relaxed shape: 115.3 kcal/mol

atom x y z Fx Fy Fz
O1 1.880 -0.979 2.429 241.9 -76.8 41.1
C2 2.793 -0.719 1.396 22.7 -69.2 -44.1
C3 2.362 -1.138 -0.100 -91.3 -54.1 110.3
C4 0.987 -0.622 -0.366 115.6 -33.6 -0.5
C5 -0.054 -0.091 -0.532 -58.7 34.7 17.3
C6 -1.322 0.459 -0.564 -16.7 -3.6 -96.8
C7 -2.185 0.480 -1.814 5.1 87.0 218.4
C8 -3.271 1.367 -1.431 93.2 -65.4 82.5
C9 -2.942 1.476 -0.023 -351.1 186.7 -55.3
O10 -1.907 1.308 0.506 219.2 -127.9 -4.2
H11 1.085 -0.762 2.294 -215.1 66.6 -53.6
H12 3.040 0.261 1.311 10.0 74.8 5.1
H13 3.843 -1.242 1.501 -53.8 12.0 14.2
H14 2.284 -2.250 -0.005 -5.1 13.2 -5.2
H15 3.160 -1.035 -0.699 53.5 31.7 -60.7
H16 -1.889 0.155 -2.678 36.6 -49.0 -104.9
H17 -4.168 1.445 -1.932 -40.9 14.0 -11.1
H18 -3.678 2.129 0.753 34.8 -41.1 -52.7

C=CCN(C=O)CS(C)(=O)=O:

Energy above the relaxed shape: 232.2 kcal/mol

atom x y z Fx Fy Fz
C1 2.441 0.325 -2.058 19.3 -47.4 -56.6
C2 1.268 -0.312 -2.144 -51.7 -41.4 -35.3
C3 -0.066 0.370 -1.616 60.5 -87.4 12.7
N4 -0.429 -0.658 -0.499 -54.0 80.3 -27.7
C5 -1.751 -1.183 -0.560 32.3 -74.3 147.4
O6 -2.262 -1.964 0.453 55.2 98.6 -127.5
C7 0.418 -0.554 0.741 -125.5 -41.3 -16.1
S8 0.187 0.754 1.973 -487.4 117.2 -683.8
C9 -1.371 0.777 2.245 -166.9 -113.6 174.7
O10 0.116 1.938 1.186 43.8 50.6 -31.6
O11 1.031 0.593 2.792 565.6 -116.7 599.6
H12 3.229 -0.227 -2.612 -1.7 11.9 19.8
H13 2.658 1.364 -1.912 -10.3 6.9 17.2
H14 1.102 -1.531 -2.721 19.0 91.0 47.7
H15 0.497 1.287 -1.124 -66.2 -18.9 -26.7
H16 -0.895 0.094 -2.393 33.4 50.1 26.2
H17 -2.155 -0.985 -1.534 -20.1 -5.3 -5.4
H18 -0.061 -1.493 0.973 25.6 -21.5 55.5
H19 1.341 -0.645 0.352 82.1 -3.4 -10.1
H20 -1.551 -0.197 3.070 3.9 30.2 -55.1
H21 -1.512 1.344 3.177 2.9 27.8 -15.6
H22 -2.331 0.747 1.677 40.3 6.4 -9.3

CC(=O)[C@H]1CCC=C[C@H]1CCO:

Energy above the relaxed shape: 51.8 kcal/mol

atom x y z Fx Fy Fz
C1 0.978 -2.178 -1.891 -17.2 152.2 22.6
C2 0.240 -2.097 -0.643 -56.6 80.5 -17.6
O3 0.272 -2.894 0.215 14.1 -65.5 58.7
C4 -0.732 -0.875 -0.479 43.8 9.7 59.7
C5 -1.722 -1.001 0.770 113.4 83.3 -7.3
C6 -2.653 0.180 0.751 11.3 -2.5 -10.4
C7 -1.941 1.506 0.435 -76.2 -60.0 39.3
C8 -0.731 1.577 0.029 77.4 99.9 -39.4
C9 0.139 0.480 -0.353 34.5 -43.7 -45.3
C10 1.350 0.287 0.597 -91.8 0.3 70.7
C11 2.081 1.538 0.835 10.8 27.1 1.8
O12 2.500 1.997 -0.437 41.1 26.4 -6.6
H13 1.555 -1.225 -2.083 -9.3 -23.5 8.7
H14 0.318 -2.205 -2.654 -54.8 -2.2 -59.4
H15 1.530 -2.944 -1.937 101.6 -131.1 -3.8
H16 -1.322 -0.765 -1.318 -27.4 3.7 -47.5
H17 -2.116 -1.904 0.794 -55.6 -92.4 -7.7
H18 -1.062 -1.043 1.684 -13.9 12.2 -16.4
H19 -3.162 0.190 1.683 -7.5 13.1 25.0
H20 -3.459 -0.057 0.071 -4.8 7.2 -16.2
H21 -2.478 2.353 0.723 -16.9 31.5 2.0
H22 -0.325 2.702 -0.166 -16.1 -64.1 12.6
H23 0.665 0.742 -1.369 -30.8 -12.8 34.6
H24 0.858 -0.008 1.646 27.3 8.1 -45.6
H25 1.949 -0.517 0.295 24.7 -22.1 -11.3
H26 1.492 2.353 1.273 -7.9 -11.7 4.6
H27 2.894 1.355 1.529 11.5 -0.7 -1.6
H28 3.205 2.682 -0.319 -24.8 -22.7 -4.0